# Calculated electron affinities of radicals (isolated molecules, 298.15 K, machine-learned potential, ±0.5 kcal/mol)

| radical | anion | electron affinity (kcal/mol) |
| --- | --- | --- |
| [CH2]C(=O)CCC(C)NC(C)=O | [CH2-]C(=O)CCC(C)NC(C)=O | 59.0 |
| CC(=O)[CH]CC(C)NC(C)=O | CC(=O)[CH-]CC(C)NC(C)=O | 55.9 |
| CC(=O)CCC(C)[N]C(C)=O | CC(=O)CCC(C)[N-]C(C)=O | 66.1 |
| [CH2]C(=O)NC(C)CCC(C)=O | [CH2-]C(=O)NC(C)CCC(C)=O | 39.6 |